A relaxed molecule: calculated positions (bohr); atoms in the order of the SMILES, hydrogens last

# C=C[C@H](Cl)OC/C=C/c1ccc(C#N)cc1

Double bonds: C1=C2, C7=C8
Triple bond: C13#N14
Aromatic bonds: C9:C10, C9:C16, C10:C11, C11:C12, C12:C15, C15:C16

Angles: C1–C2–C3 122°, C2–C3–Cl4 108°, C2–C3–O5 109°, Cl4–C3–O5 111°, C3–O5–C6 115°, O5–C6–C7 112°, C6–C7–C8 122°, C7–C8–C9 126°, C8–C9–C10 123°, C8–C9–C16 119°, C10–C9–C16 119°, C9–C10–C11 121°, C10–C11–C12 120°, C11–C12–C13 120°, C11–C12–C15 120°, C13–C12–C15 120°, C12–C13–N14 180°, C12–C15–C16 120°, C9–C16–C15 121°

C3 [C@H]: H20, Cl4, O5 anticlockwise seen from C2
C7=C8 E: C6 and C9 on opposite sides

atom x y z
C1 6.568 5.084 -2.359
C2 5.067 6.288 -0.747
C3 2.550 5.282 -0.019
Cl4 0.112 7.370 -1.327
O5 2.382 5.198 2.576
C6 0.140 4.022 3.530
C7 -0.064 1.322 2.735
C8 -1.959 0.473 1.294
C9 -2.303 -2.127 0.395
C10 -0.875 -4.159 1.307
C11 -1.223 -6.573 0.365
C12 -3.028 -7.005 -1.516
C13 -3.387 -9.504 -2.495
N14 -3.671 -11.526 -3.286
C15 -4.483 -5.007 -2.428
C16 -4.117 -2.595 -1.467
H17 8.397 5.832 -2.869
H18 5.998 3.318 -3.219
H19 5.603 8.061 0.124
H20 2.149 3.466 -0.898
H21 0.318 4.182 5.573
H22 -1.513 5.091 2.913
H23 1.446 0.076 3.340
H24 -3.377 1.817 0.671
H25 0.506 -3.858 2.780
H26 -0.118 -8.133 1.077
H27 -5.883 -5.348 -3.875
H28 -5.241 -1.044 -2.180